Reaction enthalpies from bond strengths, calculated (gas phase, 298.15 K, bond dissociation enthalpies in kJ/mol, ±2 kJ/mol):

C#Cc1csc(OC)n1 + methane, C → dimethyl ether, COC + C#Cc1cscn1
Broken: O-C in C#Cc1csc(OC)n1 438.3, C-H in methane, C 438.0
Formed: O-C in dimethyl ether, COC 349.5, C-H in C#Cc1cscn1 467.6
ΔH = 876.3 - 817.1 = 59.2 kJ/mol